**Computed geometry and vibrations (isolated molecules, Å, at the energy minimum)**

O=C(Nc1cnn[nH]1)[C@@H]1CCCCC[C@H]1CCO, C12H20N4O2:

38
C12H20N4O2
O -2.63 -0.97 0.78
C -1.64 -0.34 0.42
N -1.36 0.89 0.94
C -2.18 1.54 1.85
C -2.09 2.79 2.40
N -3.14 2.96 3.25
N -3.87 1.88 3.25
N -3.29 1.01 2.40
C -0.70 -0.91 -0.65
C -0.38 -2.36 -0.27
C 0.75 -2.54 0.74
C 2.12 -2.68 0.09
C 2.64 -1.42 -0.61
C 1.69 -0.77 -1.61
C 0.52 -0.02 -0.95
C 0.10 1.17 -1.83
C 0.92 2.41 -1.54
O 0.61 2.81 -0.20
H -0.58 1.44 0.60
H -1.36 3.56 2.24
H -3.67 0.10 2.20
H -1.32 -0.95 -1.55
H -1.30 -2.80 0.10
H -0.12 -2.91 -1.18
H 0.75 -1.71 1.46
H 0.56 -3.44 1.33
H 2.06 -3.49 -0.65
H 2.85 -2.99 0.83
H 2.90 -0.68 0.15
H 3.57 -1.68 -1.12
H 1.32 -1.50 -2.33
H 2.27 -0.04 -2.18
H 0.91 0.37 -0.01
H -0.95 1.43 -1.67
H 0.20 0.91 -2.88
H 1.99 2.20 -1.63
H 0.67 3.21 -2.23
H 1.19 3.52 0.06

Vibrational wavenumbers, cm⁻¹: 31, 37, 69, 84, 97, 108, 126, 154, 183, 199, 236, 242, 276, 316, 325, 340, 350, 373, 379, 444, 464, 497, 518, 536, 606, 652, 682, 698, 738, 761, 781, 804, 806, 820, 842, 869, 890, 898, 933, 956, 988, 992, 1008, 1036, 1052, 1058, 1071, 1076, 1083, 1100, 1127, 1129, 1149, 1152, 1186, 1197, 1231, 1234, 1255, 1263, 1274, 1279, 1293, 1304, 1323, 1334, 1336, 1351, 1357, 1369, 1382, 1396, 1399, 1402, 1410, 1423, 1448, 1460, 1488, 1490, 1493, 1494, 1502, 1513, 1529, 1582, 1661, 1711, 3008, 3012, 3014, 3018, 3020, 3023, 3029, 3039, 3049, 3061, 3064, 3072, 3073, 3077, 3084, 3111, 3282, 3537, 3628, 3864
Zero-point energy: 206.7 kcal/mol
Entropy at 298.15 K (vibrations below 60 cm^-1 counted as 60): 546.9 J/(mol K)
Rotational constants (GHz): 0.651, 0.271, 0.218

O=C(OCOc1cc(Cl)ncc1[N+](=O)[O-])c1nnon1, C8H4ClN5O6:

24
C8H4ClN5O6
O -1.01 -1.20 -0.30
C -1.77 -0.47 0.27
O -2.07 0.79 -0.09
C -1.29 1.29 -1.17
O -0.02 1.66 -0.71
C 1.01 0.79 -0.89
C 1.40 0.37 -2.15
C 2.53 -0.45 -2.23
Cl 3.02 -0.99 -3.79
N 3.27 -0.83 -1.21
C 2.90 -0.40 -0.01
C 1.78 0.39 0.20
N 1.43 0.74 1.57
O 0.25 0.70 1.88
O 2.35 1.00 2.33
C -2.52 -0.86 1.49
N -2.31 -2.07 2.12
N -3.07 -2.10 3.11
O -3.80 -0.89 3.14
N -3.41 -0.14 2.10
H -1.23 0.54 -1.96
H -1.80 2.19 -1.49
H 0.87 0.67 -3.03
H 3.50 -0.70 0.84

Vibrational wavenumbers, cm⁻¹: 26, 29, 34, 61, 76, 94, 102, 120, 168, 187, 212, 241, 261, 296, 314, 350, 379, 418, 447, 480, 502, 542, 582, 606, 614, 658, 667, 689, 716, 742, 785, 801, 817, 852, 876, 924, 963, 966, 1001, 1040, 1059, 1087, 1106, 1157, 1175, 1192, 1267, 1287, 1302, 1341, 1358, 1381, 1409, 1450, 1491, 1496, 1514, 1563, 1583, 1618, 1641, 1821, 3095, 3196, 3208, 3225
Zero-point energy: 89.6 kcal/mol
Entropy at 298.15 K (vibrations below 60 cm^-1 counted as 60): 555.8 J/(mol K)
Rotational constants (GHz): 0.598, 0.182, 0.168

C#Cc1ncc(F)c(O)c1SC, C8H6FNOS:

18
C8H6FNOS
C 1.55 -2.70 -1.09
C 0.75 -1.99 -0.53
C -0.20 -1.14 0.13
N -1.42 -1.66 0.34
C -2.32 -0.88 0.95
C -2.05 0.42 1.34
F -3.00 1.15 1.93
C -0.79 0.97 1.12
O -0.55 2.23 1.50
C 0.16 0.16 0.49
S 1.77 0.83 0.23
C 1.69 1.15 -1.55
H 2.25 -3.33 -1.57
H -3.30 -1.29 1.13
H 0.37 2.42 1.26
H 2.64 1.62 -1.82
H 1.58 0.22 -2.08
H 0.87 1.83 -1.78

Vibrational wavenumbers, cm⁻¹: 66, 85, 111, 131, 171, 175, 246, 266, 301, 322, 379, 436, 455, 464, 546, 598, 634, 641, 648, 664, 678, 721, 735, 783, 898, 940, 982, 998, 1016, 1204, 1264, 1276, 1318, 1354, 1364, 1421, 1474, 1491, 1501, 1611, 1649, 2171, 3054, 3153, 3157, 3192, 3459, 3614
Zero-point energy: 76.9 kcal/mol
Entropy at 298.15 K (vibrations below 60 cm^-1 counted as 60): 441.3 J/(mol K)
Rotational constants (GHz): 1.230, 0.715, 0.482